## Conformers, calculated (gas phase, atoms numbered as in the SMILES, hydrogens last, machine-learned potential, ±0.4 kJ/mol)

### C=C[C@H](COC)S/C=C\C(=O)OC

conformer: shape | energy above the lowest (kJ/mol)
- 1: C1-C2-C3-C4 -122°; C2-C3-C4-O5 67°; C3-C4-O5-C6 -99°; C2-C3-S7-C8 -62°; C3-S7-C8-C9 -178° | 0.00
- 2: C1-C2-C3-C4 -126°; C2-C3-C4-O5 65°; C3-C4-O5-C6 -179°; C2-C3-S7-C8 -62°; C3-S7-C8-C9 -177° | 1.15
- 3: C1-C2-C3-C4 -118°; C2-C3-C4-O5 176°; C3-C4-O5-C6 176°; C2-C3-S7-C8 -162°; C3-S7-C8-C9 -179° | 3.28
- 4: C1-C2-C3-C4 -118°; C2-C3-C4-O5 68°; C3-C4-O5-C6 -102°; C2-C3-S7-C8 -164°; C3-S7-C8-C9 -177° | 3.85
- 5: C1-C2-C3-C4 -116°; C2-C3-C4-O5 172°; C3-C4-O5-C6 176°; C2-C3-S7-C8 63°; C3-S7-C8-C9 180° | 5.19

### CC(=O)C[C@H](O)C[N+](=O)[O-]

- 1: C1-C2-C4-C5 -167°; C2-C4-C5-O6 -63°; C4-C5-O6-H17 62°; C4-C5-C7-N8 -59°; C5-C7-N8-O9 -68°; hydrogen bond O6-H···O3 2.04 Å | 0.00
- 2: C1-C2-C4-C5 -170°; C2-C4-C5-O6 -170°; C4-C5-O6-H17 -77°; C4-C5-C7-N8 52°; C5-C7-N8-O9 -115°; hydrogen bond O6-H···O10 2.10 Å | 1.38
- 3: C1-C2-C4-C5 175°; C2-C4-C5-O6 -169°; C4-C5-O6-H17 173°; C4-C5-C7-N8 -177°; C5-C7-N8-O9 -5°; hydrogen bond O6-H···O9 2.12 Å | 1.97